## Electron affinities of radicals, computed (gas phase, 298.15 K, from a machine-learned potential, ±0.5 kcal/mol)

| radical | anion | electron affinity (kcal/mol) |
| --- | --- | --- |
| [C]#CS | [C-]#CS | 67.1 |
| C#C[S] | C#C[S-] | 59.5 |
| ClC1CC[N]C1 | ClC1CC[N-]C1 | 24.3 |
| N[CH]S(=O)(=O)NCF | N[CH-]S(=O)(=O)NCF | 38.5 |
| NCS(=O)(=O)[N]CF | NCS(=O)(=O)[N-]CF | 84.4 |
| COCC([NH])CF | COCC([NH-])CF | 25.7 |
| [C]#CCOC1CC1 | [C-]#CCOC1CC1 | 72.8 |
| [CH2]S(=O)C#CCC(N)=O | [CH2-]S(=O)C#CCC(N)=O | 58.0 |
| CS(=O)C#C[CH]C(N)=O | CS(=O)C#C[CH-]C(N)=O | 63.6 |
| CS(=O)C#CCC([NH])=O | CS(=O)C#CCC([NH-])=O | 80.4 |
| C=CCC[CH]C(N)=O | C=CCC[CH-]C(N)=O | 35.1 |
| C=CCCCC([NH])=O | C=CCCCC([NH-])=O | 66.3 |
| [O]C(=O)CC(=O)NO | O=C([O-])CC(=O)NO | 101.4 |
| O=C(O)[CH]C(=O)NO | O=C(O)[CH-]C(=O)NO | 73.5 |
| O=C(O)CC(=O)[N]O | O=C(O)CC(=O)[N-]O | 78.8 |
| [O]NC(=O)CC(=O)O | O=C(O)CC(=O)N[O-] | 59.4 |